**Deprotonation enthalpies, computed (gas phase, 298.15 K, ±0.02 eV)**

CSCC(=O)OCC(F)(F)F:

ion formed: atom, deprotonation enthalpy (eV)
- CS[CH-]C(=O)OCC(F)(F)F: C, 15.168

CC(C)C(C=O)CS:

- CC(C)C(C=O)C[S-]: S, 14.983
- CC(C)[C-](C=O)CS: C, 15.325

CC#CCNC(=O)C[Si](C)(C)C:

- CC#CC[N-]C(=O)C[Si](C)(C)C: N, 15.415
- CC#CCNC(=O)[CH-][Si](C)(C)C: C, 15.735

O=[N+]([O-])OCS:

- O=[N+]([O-])OC[S-]: S, 14.571